**Reaction enthalpies from bond strengths (calculated, gas phase, 298.15 K, bond dissociation enthalpies in kJ/mol, machine-learned potential, ±2 kJ/mol)**

CCN(C)C(=O)CC(F)(F)F + Cl -> CCN(C)C(=O)CCl + FC(F)F
Broken: C-C in CCN(C)C(=O)CC(F)(F)F 397, Cl-H in Cl 431
Formed: C-Cl in CCN(C)C(=O)CCl 329, C-H in FC(F)F 446
ΔH = 828 - 775 = 53 kJ/mol

CCN(C)C(=O)CC(N)=O + [H][H] -> NC=O + CCN(C)C(C)=O
Broken: C-C in CCN(C)C(=O)CC(N)=O 362, H-H in [H][H] 435
Formed: C-H in NC=O 393, C-H in CCN(C)C(C)=O 414
ΔH = 797 - 807 = -10 kJ/mol

CCN(C)C(=O)CC=O + [H][H] -> CC=O + CCN(C)C=O
Broken: C-C in CCN(C)C(=O)CC=O 325, H-H in [H][H] 435
Formed: C-H in CC=O 399, C-H in CCN(C)C=O 394
ΔH = 760 - 793 = -33 kJ/mol

CCN(C)C(=O)CCCO + ClCl -> CN(CCl)C(=O)CCCO + CCl
Broken: C-C in CCN(C)C(=O)CCCO 344, Cl-Cl in ClCl 242
Formed: C-Cl in CN(CCl)C(=O)CCCO 325, C-Cl in CCl 350
ΔH = 586 - 675 = -89 kJ/mol

CCN(C)C(=O)CF + O -> CO + CCNC(=O)CF
Broken: C-N in CCN(C)C(=O)CF 373, O-H in O 496
Formed: C-O in CO 384, N-H in CCNC(=O)CF 465
ΔH = 869 - 849 = 20 kJ/mol